# Bonds broken and formed (computed, isolated molecules, 298.15 K, bond dissociation enthalpies in kcal/mol, from a machine-learned potential, ±0.6 kcal/mol)

CC(C)c1cccc([N+](=O)[O-])n1 + C (methane) -> CC (ethane) + CCc1cccc([N+](=O)[O-])n1: ΔH 4.5 kcal/mol
  broken: C-C in CC(C)c1cccc([N+](=O)[O-])n1 77.1, C-H in C (methane) 104.7
  formed: C-C in CC (ethane) 90.0, C-H in CCc1cccc([N+](=O)[O-])n1 87.3

CC(C)(C)CC(O)COS(C)(=O)=O + OO (hydrogen peroxide) -> CC(C)(C)CO + CS(=O)(=O)OCC(O)O: ΔH -58.1 kcal/mol
  broken: C-C in CC(C)(C)CC(O)COS(C)(=O)=O 82.4, O-O in OO (hydrogen peroxide) 50.1
  formed: C-O in CC(C)(C)CO 94.9, C-O in CS(=O)(=O)OCC(O)O 95.7